## Reaction thermochemistry (calculated, isolated molecules, 298.15 K, machine-learned potential, ±3 kJ/mol)

| reaction | heat of reaction (kJ/mol) | ΔG (kJ/mol) |
| --- | --- | --- |
| O=NOc1ccc(Cl)cc1 + nitric acid, O[N+](=O)[O-] → O=NOc1ccc(Cl)cc1[N+](=O)[O-] + water, O | -93.5 | -88.4 |
| CC=CC(C=O)C(C)=O + 1,3-butadiene, C=CC=C → CC(=O)C(C=O)C1CC=CCC1C | -163.1 | -96.0 |